Geometry, calculated (gas phase, Å, at the energy minimum):

N/C=C/[C@H]1C[C@H]1c1cccs1, C9H11NS

22
C9H11NS
N 2.23 -0.19 2.51
C 1.93 0.25 1.22
C 0.99 1.15 0.90
C 0.77 1.65 -0.47
C 1.06 0.80 -1.67
C -0.37 1.11 -1.32
C -1.23 0.03 -0.80
C -1.14 -1.32 -1.00
C -2.15 -2.06 -0.32
C -3.00 -1.25 0.39
S -2.56 0.40 0.24
H 1.50 -0.02 3.19
H 2.55 -1.14 2.56
H 2.59 -0.14 0.46
H 0.35 1.54 1.68
H 0.94 2.72 -0.60
H 1.48 1.27 -2.55
H 1.40 -0.21 -1.49
H -0.87 1.84 -1.94
H -0.38 -1.77 -1.62
H -2.25 -3.13 -0.36
H -3.85 -1.54 0.98

Rotational constants (GHz): 1.399, 0.678, 0.584

N/C=C/[C@H]1C[C@@H]1c1cccs1, C9H11NS

22
C9H11NS
N -4.42 0.80 -0.01
C -3.04 0.92 0.21
C -2.09 0.34 -0.52
C -0.64 0.58 -0.33
C -0.08 0.93 1.02
C 0.20 -0.42 0.44
C 1.56 -0.76 -0.02
C 2.76 -0.18 0.32
C 3.87 -0.76 -0.35
C 3.51 -1.77 -1.18
S 1.81 -2.02 -1.17
H -4.68 0.01 -0.57
H -4.97 0.85 0.83
H -2.78 1.61 1.00
H -2.37 -0.33 -1.33
H -0.11 1.02 -1.16
H 0.73 1.64 1.06
H -0.76 0.97 1.86
H -0.36 -1.24 0.87
H 2.83 0.63 1.04
H 4.89 -0.44 -0.21
H 4.14 -2.39 -1.80

Rotational constants (GHz): 3.029, 0.410, 0.372

N/C=C\[C@H]1C[C@H]1c1cccs1, C9H11NS

22
C9H11NS
N 2.34 -1.88 -0.27
C 2.40 -0.49 -0.40
C 1.76 0.37 0.41
C 0.88 -0.09 1.51
C -0.11 0.85 2.12
C -0.62 -0.28 1.28
C -1.21 -0.00 -0.04
C -1.83 1.13 -0.49
C -2.28 1.04 -1.84
C -1.99 -0.18 -2.40
S -1.17 -1.20 -1.29
H 1.51 -2.21 0.20
H 2.50 -2.38 -1.12
H 3.06 -0.14 -1.17
H 1.90 1.43 0.24
H 1.32 -0.81 2.18
H -0.16 1.84 1.69
H -0.28 0.81 3.18
H -1.06 -1.11 1.82
H -1.97 2.00 0.13
H -2.79 1.82 -2.36
H -2.21 -0.52 -3.39

Rotational constants (GHz): 1.455, 0.799, 0.618

NC[C@H]1C[C@H]1/C=C/CCO, C8H15NO

25
C8H15NO
N 0.70 1.81 0.91
C 0.77 1.66 -0.55
C -0.60 1.74 -1.16
C -0.94 0.81 -2.29
C -1.60 0.62 -0.95
C -1.28 -0.50 -0.04
C -0.39 -1.47 -0.24
C 0.03 -2.43 0.84
C 1.25 -1.90 1.59
O 0.97 -0.76 2.36
H 1.59 2.13 1.28
H 0.02 2.52 1.16
H 1.21 0.69 -0.76
H 1.41 2.42 -1.02
H -1.02 2.74 -1.21
H -1.55 1.18 -3.10
H -0.18 0.10 -2.58
H -2.63 0.95 -0.90
H -1.78 -0.46 0.92
H 0.14 -1.53 -1.18
H 0.27 -3.40 0.41
H -0.78 -2.56 1.56
H 2.06 -1.70 0.88
H 1.61 -2.66 2.29
H 0.73 -0.01 1.78

Rotational constants (GHz): 1.918, 0.944, 0.721

NC[C@H]1C[C@H]1/C=C/CCl, C7H12ClN

21
C7H12ClN
N -2.23 0.39 -1.00
C -1.77 -0.95 -0.66
C -1.35 -0.99 0.78
C -0.27 -1.92 1.25
C -0.01 -0.43 1.20
C 0.92 0.12 0.20
C 1.59 1.26 0.34
C 2.50 1.78 -0.71
Cl 1.84 3.29 -1.45
H -1.46 1.05 -0.91
H -2.54 0.43 -1.96
H -0.94 -1.31 -1.29
H -2.60 -1.64 -0.81
H -2.16 -0.79 1.48
H 0.22 -2.52 0.50
H -0.37 -2.39 2.21
H 0.00 0.09 2.16
H 1.05 -0.45 -0.72
H 1.48 1.86 1.23
H 3.48 2.06 -0.32
H 2.63 1.07 -1.53

Rotational constants (GHz): 2.289, 0.620, 0.517

NC[C@H]1C[C@H]1/C=C\CCl, C7H12ClN

21
C7H12ClN
N -1.84 0.39 1.41
C -0.52 0.97 1.68
C 0.04 1.53 0.41
C 1.52 1.67 0.21
C 0.77 0.61 -0.57
C 0.99 -0.81 -0.22
C 0.47 -1.86 -0.86
C -0.46 -1.78 -2.02
Cl -2.13 -2.22 -1.50
H -2.25 0.03 2.26
H -1.76 -0.38 0.77
H -0.65 1.77 2.40
H 0.19 0.26 2.11
H -0.59 2.27 -0.06
H 1.89 2.53 -0.32
H 2.16 1.32 1.01
H 0.60 0.83 -1.61
H 1.62 -1.01 0.64
H 0.69 -2.86 -0.50
H -0.53 -0.78 -2.43
H -0.20 -2.49 -2.80

Rotational constants (GHz): 2.002, 0.825, 0.656